Computed conformers (gas phase, atoms numbered as in the SMILES, hydrogens last, from a machine-learned potential, ±0.1 kcal/mol)

N#CCCC(=O)O/N=C\B(O)O

conformer	shape	ΔE (kcal/mol)
1	C2-C3-C4-C5 61°; C3-C4-C5-O6 81°; C4-C5-O7-N8 174°; C5-O7-N8-C9 -170°; N8-C9-B10-O11 54°; hydrogen bond O11-H···N1 2.03 Å	0.00
2	C2-C3-C4-C5 71°; C3-C4-C5-O6 20°; C4-C5-O7-N8 -174°; C5-O7-N8-C9 -174°; N8-C9-B10-O11 179°	1.35
3	C2-C3-C4-C5 60°; C3-C4-C5-O6 83°; C4-C5-O7-N8 169°; C5-O7-N8-C9 -171°; N8-C9-B10-O11 65°; hydrogen bond O11-H···N1 2.03 Å	2.67

COC(=O)c1ccccc1C=O

conformer	shape	ΔE (kcal/mol)
1	C1-O2-C3-O4 -1°; O2-C3-C5-C6 -26°; C9-C10-C11-O12 -18°	0.00
2	C1-O2-C3-O4 -1°; O2-C3-C5-C6 150°; C9-C10-C11-O12 -20°	0.71
3	C1-O2-C3-O4 -9°; O2-C3-C5-C6 114°; C9-C10-C11-O12 166°	1.81

C#Cn1nc(SC)c(/C=C/n2cccn2)c1B(O)O

conformer	shape	ΔE (kcal/mol)
1	N4-C5-S6-C7 -4°; C5-C8-C9-C10 31°; C9-C10-N11-C12 175°; C8-C16-B17-O18 14°; C16-B17-O18-H29 5°	0.00
2	N4-C5-S6-C7 114°; C5-C8-C9-C10 -37°; C9-C10-N11-C12 -179°; C8-C16-B17-O18 -11°; C16-B17-O18-H29 -4°	2.43
3	N4-C5-S6-C7 -112°; C5-C8-C9-C10 -134°; C9-C10-N11-C12 3°; C8-C16-B17-O18 8°; C16-B17-O18-H29 0°	3.39
4	N4-C5-S6-C7 85°; C5-C8-C9-C10 35°; C9-C10-N11-C12 6°; C8-C16-B17-O18 16°; C16-B17-O18-H29 7°	4.53
5	N4-C5-S6-C7 -111°; C5-C8-C9-C10 -145°; C9-C10-N11-C12 9°; C8-C16-B17-O18 10°; C16-B17-O18-H29 -180°	7.64

C#Cn1nc(SC)c(/C=C\n2cccn2)c1B(O)O

conformer	shape	ΔE (kcal/mol)
1	N4-C5-S6-C7 5°; C5-C8-C9-C10 -131°; C9-C10-N11-C12 27°; C8-C16-B17-O18 -173°; C16-B17-O18-H29 -1°	0.00
2	N4-C5-S6-C7 -3°; C5-C8-C9-C10 117°; C9-C10-N11-C12 -20°; C8-C16-B17-O18 177°; C16-B17-O18-H29 1°	0.52
3	N4-C5-S6-C7 -119°; C5-C8-C9-C10 53°; C9-C10-N11-C12 28°; C8-C16-B17-O18 176°; C16-B17-O18-H29 0°	2.12
4	N4-C5-S6-C7 115°; C5-C8-C9-C10 139°; C9-C10-N11-C12 -31°; C8-C16-B17-O18 153°; C16-B17-O18-H29 179°	6.54

CC(=O)O[C@@H]1CCC=C[C@@H]1c1ccc(N)cc1

conformer	shape	ΔE (kcal/mol)
1	C1-C2-O4-C5 -177°; C2-O4-C5-C6 -164°; C9-C10-C11-C12 142°; C13-C14-N15-H31 -26°	0.00
2	C1-C2-O4-C5 -180°; C2-O4-C5-C6 -164°; C9-C10-C11-C12 -38°; C13-C14-N15-H31 156°	0.39
3	C1-C2-O4-C5 -176°; C2-O4-C5-C6 -87°; C9-C10-C11-C12 -37°; C13-C14-N15-H31 157°	0.98
4	C1-C2-O4-C5 -177°; C2-O4-C5-C6 -87°; C9-C10-C11-C12 -41°; C13-C14-N15-H31 27°	1.00
5	C1-C2-O4-C5 178°; C2-O4-C5-C6 -80°; C9-C10-C11-C12 148°; C13-C14-N15-H31 -157°	1.12

CC(=O)O[C@@H]1CCC=C[C@H]1c1ccc(N)cc1

conformer	shape	ΔE (kcal/mol)
1	C1-C2-O4-C5 -178°; C2-O4-C5-C6 -160°; C9-C10-C11-C12 -156°; C13-C14-N15-H31 157°	0.00
2	C1-C2-O4-C5 -179°; C2-O4-C5-C6 -86°; C9-C10-C11-C12 44°; C13-C14-N15-H31 28°	0.33
3	C1-C2-O4-C5 -176°; C2-O4-C5-C6 -84°; C9-C10-C11-C12 -140°; C13-C14-N15-H31 27°	0.37
4	C1-C2-O4-C5 179°; C2-O4-C5-C6 -80°; C9-C10-C11-C12 30°; C13-C14-N15-H31 27°	1.07